Calculated positions (Å), relaxed positions (Å), forces (meV/Å, ±9) and work on the way back, half of force times distance (meV), distorted molecules. Atoms in the order of the SMILES, hydrogens last

## FCc1cc(C(F)F)n[nH]1

| atom | x (Å) | y (Å) | z (Å) | x0 (Å) | y0 (Å) | z0 (Å) | Fx (meV/Å) | Fy (meV/Å) | Fz (meV/Å) | work (meV) |
| --- | --- | --- | --- | --- | --- | --- | --- | --- | --- | --- |
| F1 | -0.118 | -1.070 | 3.110 | -0.123 | -1.074 | 3.133 | 284 | 298 | 657 | 6 |
| C2 | -0.602 | -1.486 | 1.904 | -0.597 | -1.501 | 1.899 | 613 | -1080 | -1293 | 13 |
| C3 | -0.268 | -0.493 | 0.833 | -0.270 | -0.492 | 0.860 | -238 | -19 | 554 | 8 |
| C4 | 0.234 | -0.647 | -0.439 | 0.201 | -0.622 | -0.425 | -793 | 3456 | 821 | 62 |
| C5 | 0.285 | 0.710 | -0.937 | 0.256 | 0.701 | -0.907 | -664 | -528 | 2718 | 53 |
| C6 | 0.711 | 1.198 | -2.238 | 0.690 | 1.191 | -2.239 | -167 | 427 | -155 | 0 |
| F7 | -0.110 | 0.662 | -3.176 | -0.096 | 0.669 | -3.219 | 82 | 4 | -516 | 12 |
| F8 | 1.966 | 0.789 | -2.497 | 1.958 | 0.780 | -2.508 | 516 | -303 | -385 | 1 |
| N9 | -0.123 | 1.584 | 0.011 | -0.135 | 1.581 | 0.005 | 392 | -111 | -1403 | 2 |
| N10 | -0.479 | 0.842 | 1.047 | -0.466 | 0.832 | 1.064 | 378 | -1206 | -539 | 4 |
| H11 | -0.100 | -2.451 | 1.622 | -0.130 | -2.453 | 1.657 | -615 | 774 | 383 | 15 |
| H12 | -1.671 | -1.637 | 2.020 | -1.673 | -1.640 | 2.002 | -95 | -30 | -96 | 1 |
| H13 | 0.466 | -1.493 | -0.964 | 0.469 | -1.527 | -0.940 | 548 | -1964 | -965 | 23 |
| H14 | 0.694 | 2.281 | -2.307 | 0.652 | 2.276 | -2.302 | -167 | 62 | -50 | 3 |
| H15 | -0.750 | 1.266 | 1.907 | -0.736 | 1.280 | 1.921 | -73 | 219 | 267 | 3 |

Sum of the work: 206 meV. Energy above the relaxed shape: 206 meV

## N#C[C@@H](CCCl)c1ccc([N+](=O)[O-])cc1

| atom | x (Å) | y (Å) | z (Å) | x0 (Å) | y0 (Å) | z0 (Å) | Fx (meV/Å) | Fy (meV/Å) | Fz (meV/Å) | work (meV) |
| --- | --- | --- | --- | --- | --- | --- | --- | --- | --- | --- |
| N1 | 1.022 | 2.495 | -2.886 | 1.022 | 2.495 | -2.886 | -3 | 50 | -32 | 0 |
| C2 | 0.847 | 2.147 | -1.798 | 0.847 | 2.147 | -1.798 | -21 | -519 | 215 | 0 |
| C3 | 0.576 | 1.711 | -0.423 | 0.576 | 1.711 | -0.423 | 442 | -1108 | 1106 | 0 |
| C4 | -0.692 | 2.429 | 0.081 | -0.692 | 2.429 | 0.081 | 78 | -216 | -46 | 0 |
| C5 | -1.034 | 2.106 | 1.519 | -1.034 | 2.106 | 1.519 | -21 | 52 | -18 | 0 |
| Cl6 | 0.272 | 2.615 | 2.631 | 0.272 | 2.615 | 2.631 | 2 | -4 | 14 | 0 |
| C7 | 0.512 | 0.123 | -0.212 | 0.449 | 0.205 | -0.344 | -5578 | 6988 | -11489 | 1220 |
| C8 | 0.980 | -0.473 | 0.753 | 0.980 | -0.473 | 0.753 | 3831 | -3910 | 7614 | 0 |
| C9 | 0.829 | -1.848 | 0.874 | 0.829 | -1.848 | 0.874 | -289 | -1449 | -127 | 0 |
| C10 | 0.141 | -2.526 | -0.119 | 0.141 | -2.526 | -0.119 | 523 | 25 | 907 | 0 |
| N11 | -0.022 | -3.981 | 0.000 | -0.022 | -3.981 | 0.000 | 53 | 5 | 53 | 0 |
| O12 | -0.640 | -4.554 | -0.884 | -0.640 | -4.554 | -0.884 | -1 | 20 | 6 | 0 |
| O13 | 0.472 | -4.526 | 0.976 | 0.472 | -4.526 | 0.976 | -21 | -30 | -10 | 0 |
| C14 | -0.394 | -1.882 | -1.224 | -0.394 | -1.882 | -1.224 | -295 | 871 | -747 | 0 |
| C15 | -0.234 | -0.508 | -1.329 | -0.234 | -0.508 | -1.329 | 1064 | -1044 | 2167 | 0 |
| H16 | 1.417 | 2.028 | 0.194 | 1.417 | 2.028 | 0.194 | 37 | 273 | -29 | 0 |
| H17 | -1.537 | 2.131 | -0.544 | -1.537 | 2.131 | -0.544 | -36 | 3 | 5 | 0 |
| H18 | -0.557 | 3.505 | -0.035 | -0.557 | 3.505 | -0.035 | 2 | -28 | -13 | 0 |
| H19 | -1.179 | 1.042 | 1.676 | -1.179 | 1.042 | 1.676 | -4 | -15 | -2 | 0 |
| H20 | -1.928 | 2.639 | 1.827 | -1.928 | 2.639 | 1.827 | 7 | -4 | 9 | 0 |
| H21 | 1.511 | 0.078 | 1.517 | 1.511 | 0.078 | 1.517 | 73 | -127 | 167 | 0 |
| H22 | 1.235 | -2.392 | 1.712 | 1.235 | -2.392 | 1.712 | -18 | -43 | -5 | 0 |
| H23 | -0.913 | -2.454 | -1.977 | -0.913 | -2.454 | -1.977 | -12 | -50 | -7 | 0 |
| H24 | -0.627 | 0.010 | -2.195 | -0.627 | 0.010 | -2.195 | 187 | 261 | 261 | 0 |

Sum of the work: 1220 meV. Energy above the relaxed shape: 1096 meV

## O=C1N[C@@H](Oc2ccccc2)[C@H]1C(F)F

| atom | x (Å) | y (Å) | z (Å) | x0 (Å) | y0 (Å) | z0 (Å) | Fx (meV/Å) | Fy (meV/Å) | Fz (meV/Å) | work (meV) |
| --- | --- | --- | --- | --- | --- | --- | --- | --- | --- | --- |
| O1 | 1.910 | 2.162 | -3.070 | 1.945 | 2.041 | -3.051 | 1533 | 2174 | -731 | -112 |
| C2 | 1.595 | 1.260 | -2.420 | 1.483 | 1.159 | -2.389 | -4293 | -5341 | 1717 | 537 |
| N3 | 1.625 | 0.725 | -1.123 | 1.646 | 0.786 | -1.075 | 5992 | 5909 | 3247 | 321 |
| C4 | 0.830 | -0.349 | -1.208 | 0.702 | -0.316 | -1.119 | -3707 | -2568 | 3466 | 349 |
| O5 | -0.569 | -0.085 | -0.357 | -0.486 | -0.106 | -0.411 | 3016 | -1322 | -1801 | 188 |
| C6 | -0.490 | -0.305 | 1.006 | -0.430 | -0.239 | 0.952 | 643 | 2502 | -1908 | 153 |
| C7 | -1.739 | 0.064 | 1.556 | -1.642 | -0.078 | 1.619 | 12943 | -3197 | 11473 | 1216 |
| C8 | -1.643 | -0.164 | 3.062 | -1.686 | -0.186 | 3.000 | -4747 | 2543 | -9991 | 384 |
| C9 | -0.551 | -0.297 | 3.668 | -0.527 | -0.456 | 3.725 | 3285 | -1831 | 7097 | 387 |
| C10 | 0.624 | -0.617 | 3.187 | 0.674 | -0.616 | 3.052 | 4982 | 492 | -7075 | 602 |
| C11 | 0.774 | -0.449 | 1.662 | 0.735 | -0.507 | 1.663 | -3137 | -1271 | 4193 | 100 |
| C12 | 0.555 | -0.065 | -2.583 | 0.518 | -0.025 | -2.624 | -1454 | 1452 | -6299 | 185 |
| C13 | -0.896 | 0.365 | -3.112 | -0.873 | 0.319 | -3.082 | 1358 | -3356 | 85 | 94 |
| F14 | -1.737 | -0.806 | -3.013 | -1.638 | -0.804 | -3.077 | 1358 | 1808 | -922 | 99 |
| F15 | -0.881 | 0.890 | -4.369 | -0.816 | 0.762 | -4.360 | 275 | -1187 | 659 | 88 |
| H16 | 2.198 | 1.208 | -0.301 | 2.163 | 1.209 | -0.321 | -1744 | -1838 | -1878 | 48 |
| H17 | 1.195 | -1.391 | -0.939 | 1.130 | -1.285 | -0.864 | -519 | 1491 | -18 | 95 |
| H18 | -2.473 | 0.074 | 1.060 | -2.531 | 0.127 | 1.040 | -10303 | 548 | -6667 | 380 |
| H19 | -2.517 | -0.032 | 3.497 | -2.629 | -0.060 | 3.512 | -3712 | 434 | 2497 | 221 |
| H20 | -0.632 | -0.455 | 4.732 | -0.565 | -0.538 | 4.801 | -83 | 299 | 500 | 2 |
| H21 | 1.570 | -0.862 | 3.670 | 1.580 | -0.826 | 3.603 | -692 | 157 | 476 | -17 |
| H22 | 1.680 | -0.730 | 1.183 | 1.684 | -0.639 | 1.165 | 437 | -14 | -381 | 4 |
| H23 | 0.953 | -0.793 | -3.316 | 0.932 | -0.786 | -3.283 | -259 | 230 | 425 | 11 |
| H24 | -1.353 | 1.053 | -2.521 | -1.369 | 1.071 | -2.474 | -1173 | 1884 | 1833 | 69 |

Sum of the work: 5405 meV. Energy above the relaxed shape: 5522 meV